## Bond strengths, computed (isolated molecules, 298.15 K, some bonds left out, ±2 kJ/mol)

### CCS(=O)(=O)NC

| bond | radicals formed | bond dissociation enthalpy (kJ/mol) |
| --- | --- | --- |
| C-S | ethyl radical, [CH2]C + CN[S](=O)=O | 311 |
| N-S | CC[S](=O)=O + C[NH] | 311 |
| C-N | CCS([NH])(=O)=O + methyl radical, [CH3] | 364 |
| C-C | methyl radical, [CH3] + [CH2]S(=O)(=O)NC | 389 |
| C-H | [CH2]NS(=O)(=O)CC + hydrogen atom, [H] | 399 |
| N-H | CCS(=O)(=O)[N]C + hydrogen atom, [H] | 415 |
| C-H | C[CH]S(=O)(=O)NC + hydrogen atom, [H] | 418 |
| C-H | [CH2]CS(=O)(=O)NC + hydrogen atom, [H] | 425 |

### CCC(=O)N(C)CC(N)=O

| bond | radicals formed | bond dissociation enthalpy (kJ/mol) |
| --- | --- | --- |
| C-C | [CH2]N(C)C(=O)CC + N[C]=O | 339 |
| C-C | methyl radical, [CH3] + [CH2]C(=O)N(C)CC(N)=O | 362 |
| C-C | ethyl radical, [CH2]C + CN([C]=O)CC(N)=O | 365 |
| C-N | CCC(=O)[N]C + [CH2]C(N)=O | 370 |
| C-N | CC[C]=O + C[N]CC(N)=O | 377 |
| C-N | CCC(=O)[N]CC(N)=O + methyl radical, [CH3] | 377 |
| C-H | CCC(=O)N(C)[CH]C(N)=O + hydrogen atom, [H] | 388 |
| C-H | [CH2]N(CC(N)=O)C(=O)CC + hydrogen atom, [H] | 388 |
| C-H | C[CH]C(=O)N(C)CC(N)=O + hydrogen atom, [H] | 393 |
| C-N | CCC(=O)N(C)C[C]=O + amino radical, [NH2] | 422 |
| C-H | [CH2]CC(=O)N(C)CC(N)=O + hydrogen atom, [H] | 426 |
| N-H | CCC(=O)N(C)CC([NH])=O + hydrogen atom, [H] | 477 |

### NC(=O)c1cccc(NC(=O)CBr)c1

| bond | radicals formed | bond dissociation enthalpy (kJ/mol) |
| --- | --- | --- |
| C-Br | [CH2]C(=O)Nc1cccc(C(N)=O)c1 + bromine atom, [Br] | 275 |
| C-N | [NH]c1cccc(C(N)=O)c1 + O=[C]CBr | 356 |
| C-C | NC(=O)c1cccc(N[C]=O)c1 + [CH2]Br | 362 |
| C-H | NC(=O)c1cccc(NC(=O)[CH]Br)c1 + hydrogen atom, [H] | 393 |
| N-H | NC(=O)c1cccc([N]C(=O)CBr)c1 + hydrogen atom, [H] | 410 |
| C-N | amino radical, [NH2] + O=[C]c1cccc(NC(=O)CBr)c1 | 414 |
| C-C | N[C]=O + O=C(CBr)Nc1c[c]ccc1 | 423 |
| C-H | NC(=O)c1[c]c(NC(=O)CBr)ccc1 + hydrogen atom, [H] | 462 |
| N-H | [NH]C(=O)c1cccc(NC(=O)CBr)c1 + hydrogen atom, [H] | 465 |
| C-H | NC(=O)c1[c]ccc(NC(=O)CBr)c1 + hydrogen atom, [H] | 468 |
| C-H | NC(=O)c1c[c]cc(NC(=O)CBr)c1 + hydrogen atom, [H] | 473 |
| C-N | NC(=O)c1c[c]ccc1 + [NH]C(=O)CBr | 474 |
| C-H | NC(=O)c1cc[c]c(NC(=O)CBr)c1 + hydrogen atom, [H] | 475 |

### CSc1ccc2ccc(S)nc2c1

| bond | radicals formed | bond dissociation enthalpy (kJ/mol) |
| --- | --- | --- |
| C-S | methyl radical, [CH3] + [S]c1ccc2ccc(S)nc2c1 | 288 |
| C-S | CSc1ccc2cc[c]nc2c1 + sulfanyl radical, [SH] | 354 |
| S-H | CSc1ccc2ccc([S])nc2c1 + hydrogen atom, [H] | 363 |
| C-S | C[S] + Sc1ccc2cc[c]cc2n1 | 366 |
| C-H | [CH2]Sc1ccc2ccc(S)nc2c1 + hydrogen atom, [H] | 396 |
| C-H | CSc1ccc2[c]cc(S)nc2c1 + hydrogen atom, [H] | 471 |
| C-H | CSc1c[c]c2ccc(S)nc2c1 + hydrogen atom, [H] | 472 |
| C-H | CSc1ccc2c[c]c(S)nc2c1 + hydrogen atom, [H] | 476 |
| C-H | CSc1[c]cc2ccc(S)nc2c1 + hydrogen atom, [H] | 476 |
| C-H | CSc1[c]c2nc(S)ccc2cc1 + hydrogen atom, [H] | 479 |

### ClC1CCCC(Br)O1

| bond | radicals formed | bond dissociation enthalpy (kJ/mol) |
| --- | --- | --- |
| C-Br | ClC1CCC[CH]O1 + bromine atom, [Br] | 287 |
| C-Cl | chlorine atom, [Cl] + BrC1CCC[CH]O1 | 346 |
| C-H | Cl[C]1CCCC(Br)O1 + hydrogen atom, [H] | 400 |
| C-H | ClC1CCC[C](Br)O1 + hydrogen atom, [H] | 405 |
| C-H | ClC1[CH]CCC(Br)O1 + hydrogen atom, [H] | 417 |
| C-H | ClC1C[CH]CC(Br)O1 + hydrogen atom, [H] | 418 |

### CS(=O)(=O)C(=O)CC(=O)c1ccco1

| bond | radicals formed | bond dissociation enthalpy (kJ/mol) |
| --- | --- | --- |
| C-S | C[S](=O)=O + O=[C]CC(=O)c1ccco1 | 245 |
| C-S | methyl radical, [CH3] + O=C(CC(=O)[S](=O)=O)c1ccco1 | 288 |
| C-C | [CH2]C(=O)S(C)(=O)=O + O=[C]c1ccco1 | 326 |
| C-H | CS(=O)(=O)C(=O)[CH]C(=O)c1ccco1 + hydrogen atom, [H] | 398 |
| C-H | [CH2]S(=O)(=O)C(=O)CC(=O)c1ccco1 + hydrogen atom, [H] | 440 |
| C-C | CS(=O)(=O)C(=O)C[C]=O + [c]1ccco1 | 453 |
| C-H | CS(=O)(=O)C(=O)CC(=O)c1cc[c]o1 + hydrogen atom, [H] | 502 |
| C-H | CS(=O)(=O)C(=O)CC(=O)c1c[c]co1 + hydrogen atom, [H] | 504 |
| C-H | CS(=O)(=O)C(=O)CC(=O)c1[c]cco1 + hydrogen atom, [H] | 508 |

### NC1COC(C2CC2)C1

| bond | radicals formed | bond dissociation enthalpy (kJ/mol) |
| --- | --- | --- |
| C-N | amino radical, [NH2] + [CH]1COC(C2CC2)C1 | 354 |
| C-H | NC1CO[C](C2CC2)C1 + hydrogen atom, [H] | 382 |
| C-H | N[C]1COC(C2CC2)C1 + hydrogen atom, [H] | 385 |
| C-H | NC1[CH]OC(C2CC2)C1 + hydrogen atom, [H] | 391 |
| C-C | NC1C[CH]OC1 + [CH]1CC1 | 395 |
| C-H | NC1[CH]C(C2CC2)OC1 + hydrogen atom, [H] | 412 |
| N-H | [NH]C1COC(C2CC2)C1 + hydrogen atom, [H] | 418 |
| C-H | NC1COC([C]2CC2)C1 + hydrogen atom, [H] | 448 |
| C-H | NC1COC(C2[CH]C2)C1 + hydrogen atom, [H] | 456 |

### NC(F)C(=O)OCO

| bond | radicals formed | bond dissociation enthalpy (kJ/mol) |
| --- | --- | --- |
| C-H | N[C](F)C(=O)OCO + hydrogen atom, [H] | 366 |
| C-N | amino radical, [NH2] + O=C([CH]F)OCO | 370 |
| C-C | N[CH]F + O=[C]OCO | 378 |
| C-O | NC(F)C([O])=O + [CH2]O | 399 |
| C-F | N[CH]C(=O)OCO + fluorine atom, [F] | 405 |
| C-H | NC(F)C(=O)O[CH]O + hydrogen atom, [H] | 415 |
| C-O | NC(F)[C]=O + [O]CO | 415 |
| C-O | [CH2]OC(=O)C(N)F + hydroxyl radical, [OH] | 422 |
| N-H | [NH]C(F)C(=O)OCO + hydrogen atom, [H] | 445 |
| O-H | NC(F)C(=O)OC[O] + hydrogen atom, [H] | 450 |